Calculated conformers (isolated molecules, atoms numbered as in the SMILES, hydrogens last, from a machine-learned potential, ±0.1 kcal/mol)

CN(C)[C@@H]1C[C@@H](OCC[Si](C)(C)C)CN1:

conformer: shape | energy above the lowest (kcal/mol)
1: C1-N2-C4-C5 -178°; C5-C6-O7-C8 -80°; C6-O7-C8-C9 180°; O7-C8-C9-Si10 -54°; C8-C9-Si10-C11 81° | 0.00
2: C1-N2-C4-C5 -56°; C5-C6-O7-C8 -172°; C6-O7-C8-C9 177°; O7-C8-C9-Si10 52°; C8-C9-Si10-C11 161° | 0.41
3: C1-N2-C4-C5 -178°; C5-C6-O7-C8 -170°; C6-O7-C8-C9 -179°; O7-C8-C9-Si10 -51°; C8-C9-Si10-C11 -39° | 0.70
4: C1-N2-C4-C5 -56°; C5-C6-O7-C8 -169°; C6-O7-C8-C9 -179°; O7-C8-C9-Si10 -51°; C8-C9-Si10-C11 -159° | 0.72
5: C1-N2-C4-C5 -177°; C5-C6-O7-C8 -171°; C6-O7-C8-C9 -177°; O7-C8-C9-Si10 -177°; C8-C9-Si10-C11 68° | 1.47

CN(C)[C@@H]1C[C@H](OCC[Si](C)(C)C)CN1:

1: C1-N2-C4-C5 55°; C5-C6-O7-C8 172°; C6-O7-C8-C9 -180°; O7-C8-C9-Si10 -51°; C8-C9-Si10-C11 -155° | 0.00
2: C1-N2-C4-C5 -179°; C5-C6-O7-C8 74°; C6-O7-C8-C9 178°; O7-C8-C9-Si10 -177°; C8-C9-Si10-C11 62° | 0.80
3: C1-N2-C4-C5 -179°; C5-C6-O7-C8 168°; C6-O7-C8-C9 -177°; O7-C8-C9-Si10 -179°; C8-C9-Si10-C11 -56° | 0.98
4: C1-N2-C4-C5 55°; C5-C6-O7-C8 163°; C6-O7-C8-C9 178°; O7-C8-C9-Si10 50°; C8-C9-Si10-C11 38° | 1.21
5: C1-N2-C4-C5 54°; C5-C6-O7-C8 70°; C6-O7-C8-C9 171°; O7-C8-C9-Si10 -54°; C8-C9-Si10-C11 -37° | 1.76

CN(C)[C@@H]1C[C@H](OCc2ccccc2)CCN1:

1: C1-N2-C4-C5 -74°; C5-C6-O7-C8 76°; C6-O7-C8-C9 66°; O7-C8-C9-C10 49°; N2 on C4 equatorial; O7 on C6 equatorial | 0.00
2: C1-N2-C4-C5 -74°; C5-C6-O7-C8 77°; C6-O7-C8-C9 69°; O7-C8-C9-C10 41°; N2 on C4 equatorial; O7 on C6 equatorial | 0.02
3: C1-N2-C4-C5 -73°; C5-C6-O7-C8 171°; C6-O7-C8-C9 93°; O7-C8-C9-C10 34°; N2 on C4 equatorial; O7 on C6 equatorial | 0.86
4: C1-N2-C4-C5 66°; C5-C6-O7-C8 71°; C6-O7-C8-C9 171°; O7-C8-C9-C10 -4°; N2 on C4 equatorial; O7 on C6 equatorial | 1.60
5: C1-N2-C4-C5 -74°; C5-C6-O7-C8 -55°; C6-O7-C8-C9 89°; O7-C8-C9-C10 -144°; N2 on C4 equatorial; O7 on C6 equatorial | 1.97

CN(C)[C@@H]1C[C@@H](OCc2nnco2)CS1:

1: C1-N2-C4-C5 -176°; C5-C6-O7-C8 -65°; C6-O7-C8-C9 -58°; O7-C8-C9-N10 111° | 0.00
2: C1-N2-C4-C5 63°; C5-C6-O7-C8 -149°; C6-O7-C8-C9 -67°; O7-C8-C9-N10 108° | 1.09
3: C1-N2-C4-C5 -176°; C5-C6-O7-C8 -172°; C6-O7-C8-C9 177°; O7-C8-C9-N10 118° | 1.51
4: C1-N2-C4-C5 -176°; C5-C6-O7-C8 -172°; C6-O7-C8-C9 174°; O7-C8-C9-N10 -118° | 1.57
5: C1-N2-C4-C5 -175°; C5-C6-O7-C8 -73°; C6-O7-C8-C9 -175°; O7-C8-C9-N10 116° | 1.86

CN(C)[C@@H]1C[C@H](OCc2nnco2)CS1:

1: C1-N2-C4-C5 68°; C5-C6-O7-C8 89°; C6-O7-C8-C9 -68°; O7-C8-C9-N10 117° | 0.00
2: C1-N2-C4-C5 -167°; C5-C6-O7-C8 63°; C6-O7-C8-C9 59°; O7-C8-C9-N10 -117° | 0.08
3: C1-N2-C4-C5 -167°; C5-C6-O7-C8 170°; C6-O7-C8-C9 -174°; O7-C8-C9-N10 -120° | 0.69
4: C1-N2-C4-C5 -172°; C5-C6-O7-C8 80°; C6-O7-C8-C9 75°; O7-C8-C9-N10 -103° | 1.43

CN(C)[C@H]1C[C@@H](P(C)C)C1:

1: C1-N2-C4-C5 67°; C5-C6-P7-C8 -78° | 0.00
2: C1-N2-C4-C5 67°; C5-C6-P7-C8 -55° | 0.24
3: C1-N2-C4-C5 -49°; C5-C6-P7-C8 -179° | 1.71
4: C1-N2-C4-C5 -50°; C5-C6-P7-C8 64° | 2.21
5: C1-N2-C4-C5 -61°; C5-C6-P7-C8 62° | 2.22